## Enthalpies of homolysis, calculated (gas phase, 298.15 K, machine-learned potential, ±0.6 kcal/mol)

### CS(=O)(=O)c1c[nH]c(C(F)(F)F)n1

bond,radicals formed,enthalpy of homolysis (kcal/mol)
C-H,CS(=O)(=O)c1[c][nH]c(C(F)(F)F)n1 + [H] (hydrogen atom),123.5
C-F,CS(=O)(=O)c1c[nH]c([C](F)F)n1 + [F] (fluorine atom),119.6
C-C,CS(=O)(=O)c1c[nH][c]n1 + F[C](F)F,111.3
C-H,[CH2]S(=O)(=O)c1c[nH]c(C(F)(F)F)n1 + [H] (hydrogen atom),104.8
N-H,CS(=O)(=O)C1=C[N]C(C(F)(F)F)=N1 + [H] (hydrogen atom),101.6
C-S,C[S](=O)=O + FC(F)(F)c1n[c]c[nH]1,86.1
C-S,[CH3] (methyl radical) + O=[S](=O)c1c[nH]c(C(F)(F)F)n1,74.1

### CS(=O)(=O)c1c[nH]c(C2CC2)n1

bond,radicals formed,enthalpy of homolysis (kcal/mol)
C-H,CS(=O)(=O)c1[c][nH]c(C2CC2)n1 + [H] (hydrogen atom),122.7
C-C,CS(=O)(=O)c1c[nH][c]n1 + [CH]1CC1,121.3
C-H,CS(=O)(=O)c1c[nH]c(C2[CH]C2)n1 + [H] (hydrogen atom),109.0
C-H,[CH2]S(=O)(=O)c1c[nH]c(C2CC2)n1 + [H] (hydrogen atom),104.7
C-H,CS(=O)(=O)c1c[nH]c([C]2CC2)n1 + [H] (hydrogen atom),100.7
N-H,CS(=O)(=O)C1=C[N]C(C2CC2)=N1 + [H] (hydrogen atom),93.7
C-S,C[S](=O)=O + [c]1c[nH]c(C2CC2)n1,87.9
C-S,[CH3] (methyl radical) + O=[S](=O)c1c[nH]c(C2CC2)n1,73.2